## Vibrations of C[Si](C)(C)ON[C@@]1(Br)C[C@H]2C[C@@H]([Si](C)(C)C)[C@@H](C=O)C[C@@]2(O)C1, C16H32BrNO3Si2, computed (isolated molecules, harmonic)

Frequencies (harmonic, cm-1): 15, 26, 46, 48, 60, 72, 81, 97, 112, 115, 126, 130, 138, 145, 151, 157, 161, 168, 173, 175, 177, 190, 201, 209, 210, 224, 227, 238, 273, 276, 291, 299, 315, 324, 346, 372, 381, 408, 430, 448, 466, 499, 522, 568, 604, 627, 650, 673, 681, 688, 693, 696, 700, 702, 709, 739, 763, 765, 767, 769, 790, 794, 807, 839, 856, 860, 865, 869, 871, 882, 887, 892, 920, 936, 961, 998, 1012, 1024, 1045, 1064, 1082, 1090, 1112, 1124, 1145, 1175, 1198, 1200, 1222, 1233, 1247, 1274, 1284, 1285, 1290, 1292, 1293, 1293, 1293, 1297, 1321, 1334, 1343, 1361, 1371, 1383, 1391, 1421, 1428, 1453, 1457, 1458, 1459, 1461, 1465, 1465, 1467, 1469, 1470, 1472, 1475, 1479, 1482, 1488, 1489, 1502, 1775, 2900, 2975, 2985, 3020, 3021, 3026, 3026, 3027, 3030, 3034, 3034, 3052, 3060, 3070, 3074, 3087, 3098, 3101, 3102, 3107, 3108, 3109, 3113, 3117, 3122, 3124, 3125, 3134, 3138, 3143, 3461, 3757
Zero-point energy: 289.3 kcal/mol
Entropy at 298.15 K (vibrations below 60 cm^-1 counted as 60): 791.2 J/(mol K)
Rotational constants (GHz): 0.245, 0.130, 0.100